## Conformers (computed, gas phase, atoms numbered as in the SMILES, hydrogens last, ±0.4 kJ/mol)

### OB(O)c1ccc(-c2ccncc2)o1

| conformer | shape | energy above the lowest (kJ/mol) |
| --- | --- | --- |
| 1 | H15-O1-B2-O3 180°; O1-B2-O3-H16 0°; O1-B2-C4-C5 179°; C6-C7-C8-C9 -5° | 0.0 |
| 2 | H15-O1-B2-O3 0°; O1-B2-O3-H16 179°; O1-B2-C4-C5 179°; C6-C7-C8-C9 -4° | 9.0 |
| 3 | H15-O1-B2-O3 180°; O1-B2-O3-H16 180°; O1-B2-C4-C5 179°; C6-C7-C8-C9 -5° | 10.3 |

### CP(C)COS(=O)(=O)O

| conformer | shape | energy above the lowest (kJ/mol) |
| --- | --- | --- |
| 1 | C1-P2-C4-O5 -52°; P2-C4-O5-S6 173°; C4-O5-S6-O7 -41°; O5-S6-O9-H18 85° | 0.0 |
| 2 | C1-P2-C4-O5 -51°; P2-C4-O5-S6 -172°; C4-O5-S6-O7 178°; O5-S6-O9-H18 124° | 3.1 |
| 3 | C1-P2-C4-O5 -51°; P2-C4-O5-S6 -180°; C4-O5-S6-O7 -69°; O5-S6-O9-H18 89° | 5.8 |
| 4 | C1-P2-C4-O5 -173°; P2-C4-O5-S6 -174°; C4-O5-S6-O7 -39°; O5-S6-O9-H18 81° | 6.8 |

### C=CCC[SiH2]C(C)(C)C

| conformer | shape | energy above the lowest (kJ/mol) |
| --- | --- | --- |
| 1 | C1-C2-C3-C4 0°; C2-C3-C4-Si5 180°; C3-C4-Si5-C6 180°; C4-Si5-C6-C7 180° | 0.0 |
| 2 | C1-C2-C3-C4 -118°; C2-C3-C4-Si5 -179°; C3-C4-Si5-C6 -179°; C4-Si5-C6-C7 60° | 0.0 |
| 3 | C1-C2-C3-C4 -118°; C2-C3-C4-Si5 179°; C3-C4-Si5-C6 -85°; C4-Si5-C6-C7 56° | 2.3 |
| 4 | C1-C2-C3-C4 118°; C2-C3-C4-Si5 -177°; C3-C4-Si5-C6 -63°; C4-Si5-C6-C7 -45° | 2.7 |
| 5 | C1-C2-C3-C4 117°; C2-C3-C4-Si5 178°; C3-C4-Si5-C6 -86°; C4-Si5-C6-C7 -64° | 2.8 |

### O=S(=O)(c1cccc2cnccc12)c1coc2ncccc12

| conformer | shape | energy above the lowest (kJ/mol) |
| --- | --- | --- |
| 1 | O1-S2-C4-C5 140°; O1-S2-C14-C15 6° | 0.0 |
| 2 | O1-S2-C4-C5 -5°; O1-S2-C14-C15 -135° | 0.0 |
| 3 | O1-S2-C4-C5 -138°; O1-S2-C14-C15 -1° | 0.1 |
| 4 | O1-S2-C4-C5 1°; O1-S2-C14-C15 45° | 4.5 |

### Nc1ccc(CC(=O)/N=C/B(O)O)cc1

| conformer | shape | energy above the lowest (kJ/mol) |
| --- | --- | --- |
| 1 | H16-N1-C2-C3 26°; C4-C5-C6-C7 67°; C5-C6-C7-O8 -107°; C6-C7-N9-C10 -100°; N9-C10-B11-O12 -180° | 0.0 |
| 2 | H16-N1-C2-C3 -157°; C4-C5-C6-C7 103°; C5-C6-C7-O8 97°; C6-C7-N9-C10 -134°; N9-C10-B11-O12 2°; hydrogen bond O12-H···N9 2.30 Å | 4.1 |
| 3 | H16-N1-C2-C3 157°; C4-C5-C6-C7 110°; C5-C6-C7-O8 97°; C6-C7-N9-C10 -136°; N9-C10-B11-O12 -179° | 4.2 |
| 4 | H16-N1-C2-C3 27°; C4-C5-C6-C7 110°; C5-C6-C7-O8 94°; C6-C7-N9-C10 -132°; N9-C10-B11-O12 -178° | 4.3 |

### Nc1ccc(CC(=O)/N=C\B(O)O)cc1

| conformer | shape | energy above the lowest (kJ/mol) |
| --- | --- | --- |
| 1 | H16-N1-C2-C3 26°; C4-C5-C6-C7 97°; C5-C6-C7-O8 103°; C6-C7-N9-C10 105°; N9-C10-B11-O12 37°; hydrogen bond O12-H···O8 2.00 Å | 0.0 |
| 2 | H16-N1-C2-C3 156°; C4-C5-C6-C7 96°; C5-C6-C7-O8 98°; C6-C7-N9-C10 105°; N9-C10-B11-O12 -148°; hydrogen bond O13-H···O8 2.00 Å | 0.0 |
| 3 | H16-N1-C2-C3 -156°; C4-C5-C6-C7 88°; C5-C6-C7-O8 104°; C6-C7-N9-C10 179°; N9-C10-B11-O12 99° | 32.2 |
| 4 | H16-N1-C2-C3 156°; C4-C5-C6-C7 84°; C5-C6-C7-O8 103°; C6-C7-N9-C10 179°; N9-C10-B11-O12 100° | 32.7 |
| 5 | H16-N1-C2-C3 -156°; C4-C5-C6-C7 102°; C5-C6-C7-O8 85°; C6-C7-N9-C10 -114°; N9-C10-B11-O12 34° | 34.5 |